Deprotonation enthalpies of CC(C)(C)N1CCC(N)CC1 (calculated, isolated molecules, 298.15 K, from a machine-learned potential, ±2 kJ/mol):

| ion formed | atom | deprotonation enthalpy (kJ/mol) |
| --- | --- | --- |
| CC(C)(C)N1CCC([NH-])CC1 | N | 1647 |